Conformers of C[S@@](=O)/N=C/C=C\CCl (calculated, gas phase, atoms numbered as in the SMILES, hydrogens last, machine-learned potential, ±0.1 kcal/mol):

conformer: shape | energy above the lowest (kcal/mol)
1: C1-S2-N4-C5 -122°; N4-C5-C6-C7 -177°; C6-C7-C8-Cl9 -119° | 0.00
2: C1-S2-N4-C5 -121°; N4-C5-C6-C7 21°; C6-C7-C8-Cl9 145° | 1.50
3: C1-S2-N4-C5 -122°; N4-C5-C6-C7 -17°; C6-C7-C8-Cl9 -149° | 1.54